Vibrations, computed (isolated molecules, harmonic):

COC[C@@H]1CC[C@H]1[SiH3], C6H14OSi:

Frequencies (harmonic, cm-1): 61, 86, 105, 120, 154, 174, 235, 272, 317, 352, 499, 597, 631, 665, 740, 804, 904, 919, 935, 947, 953, 964, 966, 985, 1033, 1078, 1116, 1140, 1174, 1190, 1197, 1227, 1244, 1256, 1263, 1272, 1286, 1322, 1389, 1418, 1481, 1488, 1500, 1506, 1510, 1524, 2231, 2232, 2240, 2963, 2993, 2998, 3036, 3048, 3051, 3066, 3069, 3115, 3132, 3139
Zero-point energy: 492 kJ/mol
Entropy at 298.15 K (vibrations below 60 cm^-1 counted as 60): 416.4 J/(mol K)
Rotational constants (GHz): 2.516, 0.993, 0.808

COC[C@@H]1CC[C@@H]1[Si](C)(C)C, C9H20OSi:

Frequencies (harmonic, cm-1): 78, 80, 86, 123, 131, 138, 148, 156, 170, 186, 211, 212, 218, 235, 259, 315, 347, 384, 552, 627, 657, 678, 682, 694, 701, 764, 767, 774, 855, 863, 872, 910, 917, 938, 946, 995, 1029, 1042, 1121, 1128, 1173, 1188, 1200, 1221, 1237, 1253, 1261, 1272, 1278, 1280, 1286, 1289, 1321, 1391, 1419, 1457, 1462, 1464, 1467, 1473, 1480, 1481, 1494, 1498, 1508, 1512, 1524, 2961, 2990, 2995, 3017, 3022, 3027, 3028, 3036, 3046, 3050, 3069, 3098, 3100, 3101, 3104, 3106, 3128, 3131, 3133, 3140
Zero-point energy: 719 kJ/mol
Entropy at 298.15 K (vibrations below 60 cm^-1 counted as 60): 505.7 J/(mol K)
Rotational constants (GHz): 1.149, 0.810, 0.607

COC[C@@H]1CC[C@H]1[Si](C)(C)C, C9H20OSi:

Frequencies (harmonic, cm-1): 23, 63, 73, 92, 114, 139, 150, 166, 171, 180, 196, 202, 209, 233, 276, 306, 362, 392, 441, 580, 636, 676, 692, 700, 706, 758, 768, 826, 858, 863, 869, 917, 924, 941, 966, 989, 1023, 1100, 1106, 1134, 1172, 1183, 1215, 1222, 1237, 1250, 1261, 1267, 1284, 1284, 1291, 1292, 1305, 1364, 1431, 1456, 1461, 1462, 1468, 1472, 1479, 1481, 1487, 1499, 1506, 1511, 1524, 2958, 2992, 2992, 3011, 3023, 3024, 3025, 3045, 3047, 3048, 3054, 3103, 3104, 3105, 3106, 3107, 3109, 3117, 3122, 3136
Zero-point energy: 717 kJ/mol
Entropy at 298.15 K (vibrations below 60 cm^-1 counted as 60): 517.5 J/(mol K)
Rotational constants (GHz): 1.133, 0.683, 0.505

COC[C@@H]1CC[C@H]1c1ccc(C#N)cc1, C13H15NO:

Frequencies (harmonic, cm-1): 31, 54, 76, 77, 93, 118, 162, 191, 192, 235, 275, 294, 369, 393, 407, 442, 459, 520, 552, 563, 620, 654, 705, 749, 797, 835, 849, 867, 920, 930, 948, 969, 978, 994, 1005, 1042, 1053, 1108, 1124, 1136, 1142, 1179, 1187, 1201, 1219, 1226, 1229, 1234, 1246, 1252, 1268, 1271, 1304, 1311, 1337, 1344, 1385, 1434, 1439, 1482, 1488, 1500, 1509, 1512, 1525, 1550, 1604, 1659, 2278, 2962, 2998, 2998, 3024, 3056, 3057, 3064, 3068, 3119, 3132, 3143, 3182, 3196, 3206, 3208
Zero-point energy: 661 kJ/mol
Entropy at 298.15 K (vibrations below 60 cm^-1 counted as 60): 501.9 J/(mol K)
Rotational constants (GHz): 1.047, 0.319, 0.253

COc1ccc([C@@H]2CC[C@H]2C(F)(F)F)cc1, C12H13F3O:

Frequencies (harmonic, cm-1): 26, 44, 46, 81, 110, 141, 163, 205, 236, 254, 271, 327, 345, 398, 424, 451, 460, 506, 543, 561, 583, 608, 647, 687, 735, 752, 803, 822, 825, 845, 908, 934, 945, 960, 976, 1000, 1026, 1030, 1083, 1094, 1110, 1131, 1162, 1183, 1197, 1204, 1214, 1224, 1240, 1249, 1258, 1269, 1279, 1289, 1308, 1326, 1338, 1388, 1435, 1458, 1480, 1492, 1507, 1514, 1518, 1558, 1629, 1666, 3022, 3067, 3074, 3083, 3090, 3096, 3134, 3149, 3157, 3169, 3174, 3205, 3219
Zero-point energy: 605 kJ/mol
Entropy at 298.15 K (vibrations below 60 cm^-1 counted as 60): 503.6 J/(mol K)
Rotational constants (GHz): 1.138, 0.249, 0.230

COc1ccc([C@@H]2CC[C@@H]2C=O)cc1, C12H14O2:

Frequencies (harmonic, cm-1): 38, 52, 76, 90, 112, 179, 186, 259, 269, 283, 309, 319, 422, 427, 490, 529, 568, 597, 646, 687, 737, 749, 792, 816, 828, 845, 894, 908, 949, 959, 970, 978, 1012, 1030, 1048, 1083, 1086, 1113, 1136, 1183, 1190, 1201, 1213, 1230, 1240, 1256, 1267, 1279, 1289, 1331, 1339, 1367, 1389, 1419, 1457, 1479, 1480, 1502, 1507, 1518, 1557, 1627, 1663, 1766, 2937, 3022, 3058, 3070, 3078, 3083, 3090, 3133, 3150, 3158, 3170, 3188, 3204, 3221
Zero-point energy: 615 kJ/mol
Entropy at 298.15 K (vibrations below 60 cm^-1 counted as 60): 473.0 J/(mol K)
Rotational constants (GHz): 1.621, 0.360, 0.329